## Enthalpies of isomers, calculated (isolated molecules, 298.15 K, from a machine-learned potential, ±1.4 kJ/mol)

### C9H11NOSi

{"isomer": "NC(=O)/C=C/c1cccc([SiH3])c1", "delta_h_relative_to_the_lowest_isomer_listed_kj_per_mol": 0}
{"isomer": "N#Cc1ccc(C[SiH2]CO)cc1", "delta_h_relative_to_the_lowest_isomer_listed_kj_per_mol": 30}

### C15H21NO5S2

{"isomer": "CS(=O)(=O)[C@@H]1CC[C@@H](S)CC[C@@]1([C@@H](O)c1ccccc1)[N+](=O)[O-]", "delta_h_relative_to_the_lowest_isomer_listed_kj_per_mol": 0}
{"isomer": "CS(=O)(=O)[C@@H]1CC[C@@H](S)CC[C@]1([C@H](O)c1ccccc1)[N+](=O)[O-]", "delta_h_relative_to_the_lowest_isomer_listed_kj_per_mol": 2}
{"isomer": "CS(=O)(=O)[C@@H]1CC[C@H](S)CC[C@@]1([C@@H](O)c1ccccc1)[N+](=O)[O-]", "delta_h_relative_to_the_lowest_isomer_listed_kj_per_mol": 4}
{"isomer": "CS(=O)(=O)[C@@H]1CC[C@@H](S)CC[C@]1([C@@H](O)c1ccccc1)[N+](=O)[O-]", "delta_h_relative_to_the_lowest_isomer_listed_kj_per_mol": 6}

### C5H5Cl

{"isomer": "ClC1C=CC=C1", "delta_h_relative_to_the_lowest_isomer_listed_kj_per_mol": 0}
{"isomer": "C=CC#CCCl", "delta_h_relative_to_the_lowest_isomer_listed_kj_per_mol": 125}
{"isomer": "C#CC/C=C/Cl", "delta_h_relative_to_the_lowest_isomer_listed_kj_per_mol": 129}
{"isomer": "C#C[C@@H]1C[C@H]1Cl", "delta_h_relative_to_the_lowest_isomer_listed_kj_per_mol": 157}
{"isomer": "Cl[C@@H]1[C@H]2C=C[C@@H]12", "delta_h_relative_to_the_lowest_isomer_listed_kj_per_mol": 182}
{"isomer": "C=C[C@@H]1C=C1Cl", "delta_h_relative_to_the_lowest_isomer_listed_kj_per_mol": 210}